Conformers (computed, gas phase, atoms numbered as in the SMILES, hydrogens last, machine-learned potential, ±0.4 kJ/mol)

O=C/C=C/C=C/C1CC1:

| conformer | shape | ΔE (kJ/mol) |
| --- | --- | --- |
| 1 | O1-C2-C3-C4 179°; C3-C4-C5-C6 -180°; C5-C6-C7-C8 84° | 0.00 |
| 2 | O1-C2-C3-C4 0°; C3-C4-C5-C6 180°; C5-C6-C7-C8 83° | 7.82 |
| 3 | O1-C2-C3-C4 0°; C3-C4-C5-C6 -180°; C5-C6-C7-C8 35° | 8.14 |
| 4 | O1-C2-C3-C4 179°; C3-C4-C5-C6 24°; C5-C6-C7-C8 82° | 12.41 |
| 5 | O1-C2-C3-C4 179°; C3-C4-C5-C6 21°; C5-C6-C7-C8 49° | 13.86 |

19
O=C/C=C/C=C/C1CC1 conformer 1, 0.00 kJ/mol
O 1.56 2.58 -4.19
C 0.96 2.49 -3.14
C 0.79 1.25 -2.39
C 0.11 1.24 -1.23
C -0.11 0.07 -0.41
C -0.80 0.12 0.74
C -1.03 -1.02 1.65
C 0.03 -1.38 2.68
C -0.27 -2.30 1.54
H 0.48 3.38 -2.69
H 1.23 0.35 -2.80
H -0.31 2.18 -0.87
H 0.30 -0.86 -0.76
H -1.21 1.07 1.05
H -2.05 -1.10 2.01
H -0.31 -1.66 3.67
H 0.95 -0.81 2.64
H -0.80 -3.22 1.75
H 0.48 -2.38 0.76

19
O=C/C=C/C=C/C1CC1 conformer 2, 7.82 kJ/mol
O 3.91 0.02 -2.41
C 3.93 0.33 -1.24
C 2.77 0.27 -0.34
C 1.56 -0.13 -0.78
C 0.38 -0.20 0.05
C -0.81 -0.61 -0.44
C -2.08 -0.67 0.31
C -2.91 0.59 0.46
C -2.24 -0.02 1.66
H 4.87 0.67 -0.78
H 2.91 0.57 0.69
H 1.47 -0.42 -1.82
H 0.48 0.08 1.09
H -0.86 -0.90 -1.48
H -2.65 -1.57 0.15
H -3.98 0.50 0.36
H -2.48 1.50 0.06
H -2.86 -0.52 2.38
H -1.40 0.51 2.07

19
O=C/C=C/C=C/C1CC1 conformer 3, 8.14 kJ/mol
O 1.84 2.48 3.38
C 1.60 1.30 3.54
C 1.01 0.42 2.52
C 0.69 0.90 1.30
C 0.11 0.11 0.24
C -0.19 0.64 -0.96
C -0.78 -0.08 -2.10
C -1.78 -1.19 -1.87
C -0.41 -1.53 -2.36
H 1.82 0.82 4.51
H 0.85 -0.61 2.78
H 0.87 1.95 1.10
H -0.07 -0.94 0.44
H 0.01 1.70 -1.11
H -0.95 0.52 -2.98
H -2.60 -1.27 -2.56
H -2.02 -1.41 -0.84
H -0.29 -1.84 -3.38
H 0.29 -1.97 -1.66

19
O=C/C=C/C=C/C1CC1 conformer 4, 12.41 kJ/mol
O 4.55 1.41 -1.13
C 3.49 1.80 -0.68
C 2.32 0.95 -0.50
C 1.19 1.46 0.02
C -0.05 0.73 0.29
C -0.11 -0.59 0.50
C -1.34 -1.37 0.72
C -2.16 -1.80 -0.48
C -2.71 -0.79 0.48
H 3.35 2.85 -0.38
H 2.40 -0.09 -0.81
H 1.18 2.52 0.26
H -0.95 1.32 0.35
H 0.81 -1.16 0.51
H -1.27 -2.12 1.50
H -2.58 -2.80 -0.48
H -1.83 -1.44 -1.45
H -3.50 -1.10 1.15
H -2.78 0.23 0.15

O=C/C=C/C=C\C1CC1:

| conformer | shape | ΔE (kJ/mol) |
| --- | --- | --- |
| 1 | O1-C2-C3-C4 -179°; C3-C4-C5-C6 179°; C5-C6-C7-C8 146° | 0.00 |
| 2 | O1-C2-C3-C4 -180°; C3-C4-C5-C6 -35°; C5-C6-C7-C8 134° | 3.12 |
| 3 | O1-C2-C3-C4 180°; C3-C4-C5-C6 179°; C5-C6-C7-C8 36° | 4.24 |
| 4 | O1-C2-C3-C4 1°; C3-C4-C5-C6 179°; C5-C6-C7-C8 148° | 7.82 |
| 5 | O1-C2-C3-C4 0°; C3-C4-C5-C6 180°; C5-C6-C7-C8 36° | 10.47 |

19
O=C/C=C/C=C\C1CC1 conformer 1, 0.00 kJ/mol
O -3.73 -3.02 -0.25
C -2.76 -2.34 0.04
C -2.34 -1.14 -0.69
C -1.26 -0.46 -0.30
C -0.76 0.73 -0.97
C 0.32 1.42 -0.56
C 1.13 1.08 0.64
C 2.61 1.34 0.61
C 2.10 -0.08 0.59
H -2.13 -2.60 0.91
H -2.94 -0.85 -1.55
H -0.70 -0.81 0.56
H -1.30 1.06 -1.84
H 0.61 2.29 -1.13
H 0.64 1.23 1.59
H 3.08 1.69 1.52
H 3.02 1.73 -0.30
H 2.17 -0.62 -0.35
H 2.22 -0.68 1.47

19
O=C/C=C/C=C\C1CC1 conformer 2, 3.12 kJ/mol
O -3.75 0.77 1.62
C -3.03 -0.20 1.55
C -1.61 -0.16 1.20
C -0.90 -1.30 1.14
C 0.51 -1.44 0.83
C 1.23 -0.69 -0.03
C 0.74 0.39 -0.90
C 1.52 1.68 -0.96
C 1.55 0.74 -2.12
H -3.44 -1.21 1.75
H -1.17 0.81 1.03
H -1.43 -2.22 1.39
H 1.03 -2.25 1.33
H 2.28 -0.92 -0.13
H -0.34 0.48 -1.00
H 0.96 2.60 -1.05
H 2.41 1.74 -0.34
H 1.00 1.02 -3.01
H 2.45 0.17 -2.29

19
O=C/C=C/C=C\C1CC1 conformer 3, 4.24 kJ/mol
O -2.75 3.66 0.29
C -1.86 2.84 0.21
C -2.07 1.39 0.21
C -1.02 0.55 0.11
C -1.15 -0.89 0.10
C -0.18 -1.82 -0.00
C 1.28 -1.67 -0.14
C 2.07 -0.58 0.55
C 1.92 -0.56 -0.94
H -0.81 3.16 0.13
H -3.09 1.03 0.29
H -0.03 0.99 0.03
H -2.17 -1.26 0.19
H -0.52 -2.85 0.02
H 1.80 -2.62 -0.21
H 1.51 0.12 1.14
H 3.03 -0.85 0.96
H 1.26 0.17 -1.39
H 2.78 -0.81 -1.54

19
O=C/C=C/C=C\C1CC1 conformer 4, 7.82 kJ/mol
O -3.72 0.03 0.26
C -3.40 -0.87 1.00
C -2.02 -1.36 1.16
C -0.99 -0.80 0.49
C 0.38 -1.22 0.62
C 1.40 -0.67 -0.05
C 1.25 0.43 -1.05
C 2.36 1.44 -1.20
C 1.05 1.85 -0.58
H -4.16 -1.39 1.61
H -1.86 -2.19 1.84
H -1.22 0.03 -0.18
H 0.58 -2.03 1.32
H 2.40 -1.04 0.12
H 0.72 0.16 -1.95
H 2.58 1.80 -2.19
H 3.21 1.33 -0.55
H 1.04 2.01 0.49
H 0.39 2.48 -1.15

O=C/C=C\C=C\C1CC1:

| conformer | shape | ΔE (kJ/mol) |
| --- | --- | --- |
| 1 | O1-C2-C3-C4 180°; C3-C4-C5-C6 -180°; C5-C6-C7-C8 84° | 0.00 |
| 2 | O1-C2-C3-C4 -171°; C3-C4-C5-C6 42°; C5-C6-C7-C8 16° | 12.11 |
| 3 | O1-C2-C3-C4 -172°; C3-C4-C5-C6 44°; C5-C6-C7-C8 -89° | 14.04 |
| 4 | O1-C2-C3-C4 -171°; C3-C4-C5-C6 41°; C5-C6-C7-C8 -24° | 14.26 |

19
O=C/C=C\C=C\C1CC1 conformer 1, 0.00 kJ/mol
O 1.89 2.20 -3.59
C 1.34 1.56 -2.72
C -0.05 1.11 -2.81
C -0.69 0.40 -1.86
C -0.15 -0.07 -0.60
C -0.90 -0.78 0.26
C -0.47 -1.28 1.58
C -0.55 -0.36 2.78
C 0.78 -0.78 2.24
H 1.90 1.29 -1.80
H -0.56 1.40 -3.72
H -1.73 0.13 -2.05
H 0.87 0.15 -0.35
H -1.93 -1.01 -0.02
H -0.73 -2.30 1.79
H -0.86 0.66 2.59
H -0.89 -0.78 3.72
H 1.37 -0.03 1.73
H 1.36 -1.49 2.81

19
O=C/C=C\C=C\C1CC1 conformer 2, 12.11 kJ/mol
O -0.54 -2.52 -2.98
C -0.39 -2.05 -1.88
C -1.14 -2.50 -0.70
C -1.12 -1.90 0.50
C -0.50 -0.62 0.83
C -0.58 0.47 0.05
C 0.05 1.77 0.33
C 1.15 1.92 1.34
C 1.47 2.01 -0.12
H 0.37 -1.27 -1.70
H -1.70 -3.42 -0.84
H -1.62 -2.41 1.32
H -0.01 -0.55 1.79
H -1.17 0.41 -0.86
H -0.61 2.63 0.22
H 1.48 1.04 1.87
H 1.17 2.83 1.92
H 1.71 2.98 -0.54
H 1.98 1.17 -0.57

19
O=C/C=C\C=C\C1CC1 conformer 3, 14.04 kJ/mol
O -1.59 -0.36 -3.92
C -0.83 -0.29 -2.98
C 0.05 -1.40 -2.57
C 0.79 -1.41 -1.45
C 0.76 -0.43 -0.36
C -0.35 0.08 0.17
C -0.41 1.04 1.30
C -0.47 0.51 2.71
C 0.75 1.24 2.23
H -0.73 0.64 -2.40
H 0.11 -2.22 -3.27
H 1.49 -2.23 -1.32
H 1.72 -0.16 0.06
H -1.31 -0.24 -0.22
H -1.03 1.90 1.12
H -1.13 1.00 3.41
H -0.39 -0.56 2.83
H 0.92 2.23 2.60
H 1.64 0.65 2.06

19
O=C/C=C\C=C\C1CC1 conformer 4, 14.26 kJ/mol
O 2.89 -1.52 2.47
C 2.15 -0.78 1.86
C 1.38 0.29 2.49
C 0.42 1.01 1.88
C -0.16 0.76 0.57
C -0.46 -0.45 0.10
C -1.03 -0.75 -1.23
C -1.82 0.29 -1.99
C -0.46 -0.08 -2.47
H 2.07 -0.86 0.76
H 1.68 0.53 3.51
H 0.02 1.87 2.42
H -0.40 1.64 -0.02
H -0.29 -1.31 0.74
H -1.36 -1.77 -1.37
H -2.67 -0.05 -2.56
H -1.95 1.25 -1.51
H -0.37 -0.67 -3.36
H 0.35 0.62 -2.29

C=CO[C@@H](/C=C/COC)B(O)O:

| conformer | shape | ΔE (kJ/mol) |
| --- | --- | --- |
| 1 | C1-C2-O3-C4 -7°; C2-O3-C4-C5 80°; O3-C4-C5-C6 4°; C5-C6-C7-O8 121°; C6-C7-O8-C9 175° | 0.00 |
| 2 | C1-C2-O3-C4 1°; C2-O3-C4-C5 71°; O3-C4-C5-C6 -144°; C5-C6-C7-O8 -12°; C6-C7-O8-C9 -79° | 3.01 |
| 3 | C1-C2-O3-C4 1°; C2-O3-C4-C5 169°; O3-C4-C5-C6 -135°; C5-C6-C7-O8 123°; C6-C7-O8-C9 176° | 7.67 |
| 4 | C1-C2-O3-C4 166°; C2-O3-C4-C5 161°; O3-C4-C5-C6 5°; C5-C6-C7-O8 122°; C6-C7-O8-C9 -70° | 10.08 |
| 5 | C1-C2-O3-C4 -1°; C2-O3-C4-C5 73°; O3-C4-C5-C6 -147°; C5-C6-C7-O8 122°; C6-C7-O8-C9 -67° | 29.19 |

C=CO[C@@H](/C=C\COC)B(O)O:

| conformer | shape | ΔE (kJ/mol) |
| --- | --- | --- |
| 1 | C1-C2-O3-C4 -1°; C2-O3-C4-C5 73°; O3-C4-C5-C6 -148°; C5-C6-C7-O8 -75°; C6-C7-O8-C9 178°; hydrogen bond O11-H···O8 1.82 Å | 0.00 |
| 2 | C1-C2-O3-C4 2°; C2-O3-C4-C5 75°; O3-C4-C5-C6 -152°; C5-C6-C7-O8 71°; C6-C7-O8-C9 68° | 14.90 |
| 3 | C1-C2-O3-C4 169°; C2-O3-C4-C5 163°; O3-C4-C5-C6 -147°; C5-C6-C7-O8 -75°; C6-C7-O8-C9 -69°; hydrogen bond O11-H···O8 1.82 Å | 16.18 |
| 4 | C1-C2-O3-C4 172°; C2-O3-C4-C5 177°; O3-C4-C5-C6 31°; C5-C6-C7-O8 67°; C6-C7-O8-C9 69°; hydrogen bond O12-H···O8 1.83 Å | 21.21 |
| 5 | C1-C2-O3-C4 3°; C2-O3-C4-C5 157°; O3-C4-C5-C6 50°; C5-C6-C7-O8 43°; C6-C7-O8-C9 -166° | 25.97 |

CC(=O)N/C=C/C=C\c1ccccc1:

| conformer | shape | ΔE (kJ/mol) |
| --- | --- | --- |
| 1 | C1-C2-N4-C5 -180°; C2-N4-C5-C6 -180°; C5-C6-C7-C8 176°; C7-C8-C9-C10 140° | 0.00 |
| 2 | C1-C2-N4-C5 178°; C2-N4-C5-C6 180°; C5-C6-C7-C8 177°; C7-C8-C9-C10 -43° | 0.02 |
| 3 | C1-C2-N4-C5 0°; C2-N4-C5-C6 179°; C5-C6-C7-C8 -177°; C7-C8-C9-C10 41° | 5.59 |
| 4 | C1-C2-N4-C5 -176°; C2-N4-C5-C6 -9°; C5-C6-C7-C8 -177°; C7-C8-C9-C10 35° | 8.53 |
| 5 | C1-C2-N4-C5 2°; C2-N4-C5-C6 174°; C5-C6-C7-C8 31°; C7-C8-C9-C10 -128° | 17.39 |